Reaction enthalpies from bond strengths, computed (gas phase, 298.15 K, bond dissociation enthalpies in kJ/mol, ±2 kJ/mol)

O=[N+]([O-])c1ccc(C2CC2)nc1 + Cl → O=[N+]([O-])c1cnc(C2CC2)c(Cl)c1 + [H][H]; broken C-H in O=[N+]([O-])c1ccc(C2CC2)nc1 475, Cl-H in Cl 431; formed C-Cl in O=[N+]([O-])c1cnc(C2CC2)c(Cl)c1 399, H-H in [H][H] 435; ΔH 906 - 834 = 72 kJ/mol